Reaction enthalpies from bond strengths (computed, isolated molecules, 298.15 K, bond dissociation enthalpies in kcal/mol, from a machine-learned potential, ±0.6 kcal/mol)

CC(C)(C)C(C)(C)CC(F)(F)F + OO -> OC(F)(F)F + CC(C)(C)C(C)(C)CO
Broken: C-C in CC(C)(C)C(C)(C)CC(F)(F)F 98.3, O-O in OO 50.1
Formed: C-O in OC(F)(F)F 114.6, C-O in CC(C)(C)C(C)(C)CO 93.3
ΔH = 148.4 - 207.9 = -59.5 kcal/mol